# Enthalpies of isomers of C9H12S, computed (gas phase, 298.15 K, machine-learned potential, ±0.2 kcal/mol)

isomer,enthalpy above the lowest of these (kcal/mol)
C#CC/C=C\[C@@H]1C[C@@H]1SC,1.8
C#CC/C=C/[C@@H]1C[C@@H]1SC,0.0
C#CC/C=C/[C@@H]1C[C@H]1SC,0.3
C#CC/C=C\[C@@H]1C[C@H]1SC,2.2